Isomers (computed, isolated molecules, 298.15 K)

C6H10BrF (±0.18 kcal/mol):

| isomer | ΔH relative to the lowest isomer listed (kcal/mol) |
| --- | --- |
| FC[C@@H]1CC[C@@H](Br)C1 | 0.0 |
| FC[C@@H]1CC[C@H](Br)C1 | 0.4 |

C9H16O2 (±0.5 kcal/mol):

| isomer | ΔH relative to the lowest isomer listed (kcal/mol) |
| --- | --- |
| C[C@H]1CC[C@H](CC(=O)O)CC1 | 0.0 |
| OC(O)[C@@H]1CC[C@H]2CCC[C@H]21 | 18.6 |
| C=CC[C@@H](OC(C)=O)C(C)C | 26.1 |
| CC(=O)OC/C=C/CC(C)C | 27.5 |
| CC(=O)O[C@@H]1CC[C@H]1C(C)C | 27.8 |
| CO[C@@H]1CC[C@H](C(C)C)C1=O | 35.0 |
| COCCC(=O)CC1CCC1 | 56.7 |
| C=CCC[C@@H](CC=O)COC | 58.9 |

C10H13NO3S (±0.2 kcal/mol):

| isomer | ΔH relative to the lowest isomer listed (kcal/mol) |
| --- | --- |
| C=C[C@@H](N/C=C\c1ccco1)S(C)(=O)=O | 0.0 |
| C=C[C@@H](N/C=C/c1ccco1)S(C)(=O)=O | 1.4 |

C9H14Cl2 (±0.2 kcal/mol):

| isomer | ΔH relative to the lowest isomer listed (kcal/mol) |
| --- | --- |
| Cl[C@@H]1CC[C@]2(Cl)CCCC[C@@H]12 | 0.0 |
| Cl[C@@H]1CC[C@@]2(Cl)CCCC[C@@H]12 | 0.7 |
| Cl[C@@H]1CC[C@]2(Cl)CCCC[C@H]12 | 0.9 |
| Cl[C@@H]1CC[C@@]2(Cl)CCCC[C@H]12 | 2.7 |

C16H22N4O3 (±0.3 kcal/mol):

| isomer | ΔH relative to the lowest isomer listed (kcal/mol) |
| --- | --- |
| CN[C@@H]1C[C@H](C#CCOC(=O)c2ccc(N)cn2)N[C@@H](OC)C1 | 0.0 |
| CN[C@@H]1C[C@@H](C#CCOC(=O)c2ccc(N)cn2)N[C@H](OC)C1 | 0.4 |
| CN[C@H]1C[C@@H](C#CCOC(=O)c2ccc(N)cn2)N[C@@H](OC)C1 | 1.7 |
| CN[C@@H]1C[C@@H](C#CCOC(=O)c2ccc(N)cn2)N[C@@H](OC)C1 | 2.9 |

C9H12N2O3 (±0.6 kcal/mol):

| isomer | ΔH relative to the lowest isomer listed (kcal/mol) |
| --- | --- |
| CC(C)c1cc(C(=O)O)nc(CO)n1 | 0.0 |
| NCOC(=O)OCc1ccc(N)cc1 | 3.4 |
| O=C(Nc1ncco1)C1CCOCC1 | 23.7 |
| CC(=O)COc1ncncc1CCO | 25.3 |
| CN(C)N(Oc1ccccc1)C(=O)O | 65.4 |
| COc1cc(CC/C=N\O)cn1C=O | 70.8 |
| NC[C@@H](CO)c1ccc([N+](=O)[O-])cc1 | 79.3 |
| C=Cc1nnc(OC)c(OC)c1OC | 85.6 |